## Computed proton affinities (isolated molecules, 298.15 K, machine-learned potential, ±1.9 kJ/mol)

### NC(=O)CC#CCS

| ion formed | atom | proton affinity (kJ/mol) |
| --- | --- | --- |
| NC(=[OH+])CC#CCS | O | 878 |

### CC(C=O)C[N+](=O)[O-]

| ion formed | atom | proton affinity (kJ/mol) |
| --- | --- | --- |
| CC(C=[OH+])C[N+](=O)[O-] | O | 807 |

### C#CCOc1cccc(SC)c1

| ion formed | atom | proton affinity (kJ/mol) |
| --- | --- | --- |
| C#CCOc1cccc([SH+]C)c1 | S | 851 |
| C#CC[OH+]c1cccc(SC)c1 | O | 793 |

### C#CC(Cl)CO

| ion formed | atom | proton affinity (kJ/mol) |
| --- | --- | --- |
| C#CC(Cl)C[OH2+] | O | 765 |

### O=CC(O)C(O)C1CC1

| ion formed | atom | proton affinity (kJ/mol) |
| --- | --- | --- |
| O=CC(O)C([OH2+])C1CC1 | O | 826 |
| OC(C=[OH+])C(O)C1CC1 | O | 826 |
| O=CC([OH2+])C(O)C1CC1 | O | 816 |

### O=P(O)(O)OP(=O)(O)OCS

| ion formed | atom | proton affinity (kJ/mol) |
| --- | --- | --- |
| O=P(O)(OCS)OP(O)(O)=[OH+] | O | 867 |
| O=P(O)(O)OP(O)(=[OH+])OCS | O | 860 |
| O=P(O)(O)[OH+]P(=O)(O)OCS | O | 727 |

### CCCOCOC

| ion formed | atom | proton affinity (kJ/mol) |
| --- | --- | --- |
| CCC[OH+]COC | O | 822 |
| CCCOC[OH+]C | O | 813 |